## Isomers, computed (gas phase, 298.15 K)

### C8H14O3 (±0.9 kJ/mol)

isomer                        enthalpy above the lowest of these (kJ/mol)
COC(=O)[C@@H]1CC[C@@H](CO)C1  8
COC(=O)[C@@H]1CC[C@H](CO)C1   0

### C6H14N2O (±1.7 kJ/mol)

isomer                   enthalpy above the lowest of these (kJ/mol)
CON1CCN(C)CC1            263
CC(C)(C)[C@@H](CN)N=O    249
COC[C@@H]1N[C@@H]1N(C)C  246
CN(C)[C@@H]1C[N@@]1CCO   223
NC1CCN(CO)CC1            68
CC(=O)NCCCCN             0

### C14H23N3OS2 (±1.3 kJ/mol)

isomer                                          enthalpy above the lowest of these (kJ/mol)
CCOc1nc(N(C)[C@@H]2C[C@H]3CCNC[C@H]3C2)c(S)s1   8
CCOc1nc(N(C)[C@@H]2C[C@@H]3CCNC[C@H]3C2)c(S)s1  4
CCOc1nc(N(C)[C@@H]2C[C@H]3CCNC[C@@H]3C2)c(S)s1  3
CCOc1nc(N(C)[C@H]2C[C@H]3CCNC[C@H]3C2)c(S)s1    0

### C6H10O2S (±0.8 kJ/mol)

isomer           enthalpy above the lowest of these (kJ/mol)
COC(=O)C/C=C/SC  5
COC(=O)C/C=C\SC  0

### C8H9N3O2 (±1 kJ/mol)

isomer                            enthalpy above the lowest of these (kJ/mol)
O/N=C(/N=C\c1cc[nH]c1)[C@@H]1CO1  19
O/N=C(\N=C/c1cc[nH]c1)[C@@H]1CO1  6
O/N=C(/N=C/c1cc[nH]c1)[C@@H]1CO1  4
O/N=C(\N=C\c1cc[nH]c1)[C@@H]1CO1  0

### C9H10BNOS (±2 kJ/mol)

isomer                     enthalpy above the lowest of these (kJ/mol)
C[S@@](=O)BCc1ccc(C#N)cc1  0
C[S@@](=O)CBc1ccc(C#N)cc1  0

### C7H10O3 (±0.8 kJ/mol)

isomer                            enthalpy above the lowest of these (kJ/mol)
CC(=O)C[C@@H]1O[C@H]1[C@H]1CO1    1
CC(=O)C[C@@H]1O[C@H]1[C@@H]1CO1   1
CC(=O)C[C@@H]1O[C@@H]1[C@@H]1CO1  0
CC(=O)C[C@@H]1O[C@@H]1[C@H]1CO1   0

### C15H13ClS (±1.1 kJ/mol)

isomer                          enthalpy above the lowest of these (kJ/mol)
CS/C=C/c1cccc(-c2ccc(Cl)cc2)c1  1
CS/C=C\c1cccc(-c2ccc(Cl)cc2)c1  0